Calculated positions (Å), a molecule relaxed and distorted. Atoms in the order of the SMILES, hydrogens last

O=C/C(O)=C\C(=O)CCF

37.5 kcal/mol higher:
atom  x (Å)   y (Å)   z (Å)
O1    2.763   -2.793  -0.703
C2    2.044   -1.783  -0.400
C3    0.729   -1.706  -0.922
O4    0.446   -2.781  -1.664
C5    -0.265  -0.777  -0.686
C6    0.016   0.344   0.183
O7    0.878   0.646   0.833
C8    -1.217  1.285   0.296
C9    -1.022  2.362   1.188
F10   -2.165  3.235   1.317
H11   2.411   -1.005  0.287
H12   1.261   -3.369  -1.766
H13   -1.133  -0.967  -1.198
H14   -1.623  1.557   -0.732
H15   -2.112  0.681   0.704
H16   -0.178  3.101   0.838
H17   -0.801  2.186   2.214

Relaxed:
atom  x (Å)   y (Å)   z (Å)
O1    2.809   -2.721  -0.704
C2    2.092   -1.800  -0.371
C3    0.704   -1.762  -0.922
O4    0.435   -2.787  -1.736
C5    -0.230  -0.823  -0.666
C6    -0.056  0.348   0.210
O7    0.969   0.614   0.814
C8    -1.271  1.238   0.324
C9    -1.033  2.414   1.238
F10   -2.193  3.174   1.292
H11   2.405   -1.003  0.302
H12   1.248   -3.321  -1.765
H13   -1.194  -0.940  -1.145
H14   -1.549  1.585   -0.675
H15   -2.112  0.642   0.685
H16   -0.230  3.048   0.871
H17   -0.793  2.091   2.249